Calculated electron affinities of radicals (gas phase, 298.15 K, machine-learned potential, ±0.5 kcal/mol)

radical,anion,electron affinity (kcal/mol)
[CH2]S(=O)CC(=O)NCCC(=O)O,[CH2-]S(=O)CC(=O)NCCC(=O)O,59.8
CS(=O)[CH]C(=O)NCCC(=O)O,CS(=O)[CH-]C(=O)NCCC(=O)O,68.1
CS(=O)CC(=O)[N]CCC(=O)O,CS(=O)CC(=O)[N-]CCC(=O)O,91.1
CS(=O)CC(=O)NC[CH]C(=O)O,CS(=O)CC(=O)NC[CH-]C(=O)O,53.1
CS(=O)CC(=O)NCCC([O])=O,CS(=O)CC(=O)NCCC(=O)[O-],94.2
[CH2]C(=O)NC1CNC(=O)C1,[CH2-]C(=O)NC1CNC(=O)C1,43.9
CC(=O)[N]C1CNC(=O)C1,CC(=O)[N-]C1CNC(=O)C1,72.6
CC(=O)NC1C[N]C(=O)C1,CC(=O)NC1C[N-]C(=O)C1,68.5
CC(=O)NC1[CH]C(=O)NC1,CC(=O)NC1[CH-]C(=O)NC1,47.7
CC(C)(C)C(C[O])CCC#N,CC(C)(C)C(C[O-])CCC#N,56.0
CC(C)(C)C(CO)C[CH]C#N,CC(C)(C)C(CO)C[CH-]C#N,40.2
[CH2]S(=O)(=O)C1CCCCC1Br,[CH2-]S(=O)(=O)C1CCCCC1Br,54.2
[O]C(=O)C=CC(O)C1CC1,O=C([O-])C=CC(O)C1CC1,89.3
[O]C(C=CC(=O)O)C1CC1,O=C(O)C=CC([O-])C1CC1,60.8
N#C[CH]C(C=O)CCC1CC1,N#C[CH-]C(C=O)CCC1CC1,46.7
N#CC[C](C=O)CCC1CC1,N#CC[C-](C=O)CCC1CC1,52.5
Cc1cccc([O])c1Br,Cc1cccc([O-])c1Br,59.1
CSC1CCC([S])C1,CSC1CCC([S-])C1,53.8
N#C[CH]CC(CC(=O)O)=NO,N#C[CH-]CC(CC(=O)O)=NO,45.5
N#CCCC([CH]C(=O)O)=NO,N#CCCC([CH-]C(=O)O)=NO,58.8
N#CCCC(CC([O])=O)=NO,N#CCCC(CC(=O)[O-])=NO,94.3
[CH2]C(=O)c1nc(C(=O)O)cs1,[CH2-]C(=O)c1nc(C(=O)O)cs1,66.0
CC(=O)c1nc(C([O])=O)cs1,CC(=O)c1nc(C(=O)[O-])cs1,90.2